Computed reaction enthalpies from bond strengths (gas phase, 298.15 K, bond dissociation enthalpies in kcal/mol, machine-learned potential, ±0.5 kcal/mol)

CS(=O)C(CBr)CC=O + [H][H] (hydrogen) → C=O (formaldehyde) + CC(CBr)S(C)=O
Broken: C-C in CS(=O)C(CBr)CC=O 82.1, H-H in [H][H] (hydrogen) 104.1
Formed: C-H in C=O (formaldehyde) 88.1, C-H in CC(CBr)S(C)=O 99.7
ΔH = 186.2 - 187.8 = -1.6 kcal/mol